# Vibrations, calculated (isolated molecules, harmonic)

## CCc1ncccn1, C6H8N2

Harmonic vibrations (cm^-1): 23, 124, 229, 278, 384, 403, 521, 598, 641, 799, 808, 816, 827, 993, 1004, 1007, 1014, 1057, 1093, 1098, 1137, 1202, 1268, 1292, 1330, 1373, 1407, 1466, 1471, 1490, 1507, 1519, 1611, 1624, 3042, 3072, 3114, 3125, 3136, 3173, 3176, 3221
Zero-point energy: 349.7 kJ/mol
Entropy at 298.15 K (vibrations below 60 cm^-1 counted as 60): 350.7 J/(mol K)
Rotational constants (GHz): 4.783, 1.596, 1.323

## CN(C)c1ccnc(C#N)n1, C7H8N4

Harmonic vibrations (cm^-1): 47, 80, 100, 126, 134, 164, 240, 268, 370, 385, 456, 481, 524, 552, 599, 705, 726, 794, 833, 884, 988, 1004, 1028, 1092, 1134, 1138, 1163, 1222, 1253, 1286, 1328, 1418, 1429, 1450, 1469, 1492, 1503, 1512, 1522, 1559, 1591, 1643, 2296, 3019, 3034, 3090, 3122, 3154, 3172, 3188, 3237
Zero-point energy: 388.8 kJ/mol
Entropy at 298.15 K (vibrations below 60 cm^-1 counted as 60): 425.7 J/(mol K)
Rotational constants (GHz): 2.137, 0.794, 0.584

## CN(C)c1ccnc(C(N)=O)n1, C7H10N4O

Harmonic vibrations (cm^-1): 38, 54, 74, 124, 134, 152, 182, 235, 276, 287, 341, 402, 430, 477, 527, 568, 571, 636, 663, 720, 764, 818, 843, 871, 996, 1001, 1017, 1093, 1101, 1134, 1139, 1170, 1222, 1236, 1254, 1318, 1374, 1425, 1444, 1456, 1471, 1500, 1502, 1516, 1523, 1560, 1592, 1601, 1648, 1781, 3016, 3025, 3085, 3097, 3147, 3179, 3180, 3234, 3600, 3750
Zero-point energy: 464.0 kJ/mol
Entropy at 298.15 K (vibrations below 60 cm^-1 counted as 60): 454.9 J/(mol K)
Rotational constants (GHz): 1.850, 0.632, 0.474

## CN(C)c1nccc(-c2ccccc2)n1, C12H13N3

Harmonic vibrations (cm^-1): 36, 58, 78, 97, 118, 121, 136, 212, 233, 274, 299, 383, 410, 414, 456, 495, 560, 569, 625, 637, 693, 705, 732, 781, 805, 835, 848, 861, 944, 990, 994, 1002, 1009, 1010, 1018, 1049, 1087, 1095, 1113, 1125, 1132, 1173, 1174, 1199, 1238, 1247, 1289, 1316, 1332, 1352, 1385, 1442, 1451, 1468, 1488, 1492, 1494, 1513, 1516, 1535, 1572, 1605, 1620, 1640, 1653, 3006, 3009, 3100, 3103, 3164, 3167, 3180, 3181, 3189, 3198, 3207, 3214, 3231
Zero-point energy: 605.2 kJ/mol
Entropy at 298.15 K (vibrations below 60 cm^-1 counted as 60): 484.3 J/(mol K)
Rotational constants (GHz): 1.406, 0.346, 0.281

## CN(C)c1nccc(F)n1, C6H8FN3

Harmonic vibrations (cm^-1): 61, 87, 111, 133, 206, 232, 253, 382, 434, 465, 522, 560, 594, 712, 747, 798, 812, 922, 994, 1003, 1056, 1087, 1094, 1132, 1176, 1243, 1268, 1295, 1309, 1382, 1445, 1456, 1491, 1494, 1498, 1514, 1517, 1590, 1602, 1666, 3014, 3017, 3105, 3107, 3176, 3177, 3179, 3250
Zero-point energy: 373.0 kJ/mol
Entropy at 298.15 K (vibrations below 60 cm^-1 counted as 60): 402.7 J/(mol K)
Rotational constants (GHz): 2.582, 1.026, 0.742

## CN(C)c1nccc(N)n1, C6H10N4

Harmonic vibrations (cm^-1): 67, 95, 114, 132, 199, 230, 245, 377, 398, 414, 445, 493, 527, 560, 588, 720, 753, 786, 814, 927, 989, 1001, 1028, 1088, 1115, 1123, 1133, 1175, 1244, 1280, 1311, 1357, 1399, 1442, 1450, 1492, 1492, 1502, 1516, 1517, 1576, 1613, 1642, 1656, 3004, 3008, 3098, 3100, 3167, 3171, 3177, 3217, 3596, 3722
Zero-point energy: 438.3 kJ/mol
Entropy at 298.15 K (vibrations below 60 cm^-1 counted as 60): 408.9 J/(mol K)
Rotational constants (GHz): 2.571, 1.051, 0.755